## Isomers, calculated (isolated molecules, 298.15 K)

### C9H8N2O4 (±0.7 kcal/mol)

| isomer | ΔH relative to the lowest isomer listed (kcal/mol) |
| --- | --- |
| CC(=O)c1cc(C(=O)O)nc(C(C)=O)n1 | 0.0 |
| CC(=O)c1ccc(C(N)=O)c([N+](=O)[O-])c1 | 59.0 |
| O=CCC(=O)Nc1cccc([N+](=O)[O-])c1 | 65.2 |
| O=CCNC(=O)c1cccc([N+](=O)[O-])c1 | 66.3 |
| N#CC(O)(O)Cc1ccc([N+](=O)[O-])cc1 | 75.7 |
| NC(=O)[C@@H]1O[C@H]1c1ccc([N+](=O)[O-])cc1 | 80.4 |
| O=C(Cc1ccncc1)C(=O)C[N+](=O)[O-] | 85.9 |
| O=[N+]([O-])/C=C/Cc1ccc([N+](=O)[O-])cc1 | 143.0 |

### C8H9N5S (±0.6 kcal/mol)

| isomer | ΔH relative to the lowest isomer listed (kcal/mol) |
| --- | --- |
| Sc1ccnn1CNc1ccncn1 | 0.0 |
| Cc1ccncc1CSc1nn[nH]n1 | 20.5 |
| c1ncc(CCSc2ccn[nH]2)nn1 | 28.9 |

### C12H15N (±0.6 kcal/mol)

| isomer | ΔH relative to the lowest isomer listed (kcal/mol) |
| --- | --- |
| CC[C@@H](C#N)Cc1ccc(C)cc1 | 0.0 |
| CC(C)CCc1ccc(C#N)cc1 | 0.7 |
| Cc1ccc(CCCCC#N)cc1 | 1.1 |
| CC[C@@H](C#N)CCc1ccccc1 | 1.1 |
| C=C(C)/C(Cc1ccccc1)=N/C | 23.5 |
| C=C/C(Cc1ccc(C)cc1)=N/C | 24.2 |
| C/N=C(\Cc1ccccc1)C1CC1 | 33.2 |
| C/N=C(/CC1CC1)c1ccccc1 | 34.3 |

### C11H11NS (±0.2 kcal/mol)

| isomer | ΔH relative to the lowest isomer listed (kcal/mol) |
| --- | --- |
| N#CC/C=C(/c1cccs1)C1CC1 | 0.0 |
| N#CC/C=C(\c1cccs1)C1CC1 | 0.9 |

### C14H21FN2O2 (±0.8 kcal/mol)

| isomer | ΔH relative to the lowest isomer listed (kcal/mol) |
| --- | --- |
| C[C@@H]1CCC[C@]2(OCCc3nnc(F)o3)CC[C@@H]2C1 | 0.0 |
| CCN1CC[C@@H](Oc2ccccc2NO)C[C@@H](F)C1 | 11.9 |

### C8H5ClF3N5O2 (±0.3 kcal/mol)

| isomer | ΔH relative to the lowest isomer listed (kcal/mol) |
| --- | --- |
| O/N=C\c1[nH]nc(Cc2onnc2C(F)(F)F)c1Cl | 0.0 |
| O/N=C/c1[nH]nc(Cc2onnc2C(F)(F)F)c1Cl | 1.3 |

### C18H28N4O (±0.3 kcal/mol)

| isomer | ΔH relative to the lowest isomer listed (kcal/mol) |
| --- | --- |
| OC[C@@H](N[C@@H]1CCC[C@@H]2CCC[C@H]3CCC[C@@]231)c1cncnn1 | 0.0 |
| OC[C@@H](N[C@@H]1CCC[C@@H]2CCC[C@@H]3CCC[C@@]321)c1cncnn1 | 1.7 |
| OC[C@@H](N[C@@H]1CCC[C@H]2CCC[C@H]3CCC[C@@]231)c1cncnn1 | 2.0 |
| OC[C@@H](N[C@@H]1CCC[C@@H]2CCC[C@@H]3CCC[C@]321)c1cncnn1 | 4.5 |

### C17H24S2 (±0.3 kcal/mol)

| isomer | ΔH relative to the lowest isomer listed (kcal/mol) |
| --- | --- |
| c1ccc(CC[C@@]23CCCCS[C@H]2CSCC3)cc1 | 0.0 |
| c1ccc(CC[C@@]23CCCCS[C@@H]2CSCC3)cc1 | 0.3 |